# Geometry (calculated, gas phase, Å, at the energy minimum)

## C[Si](C)(C)N(C(=O)N(CN)C(=O)OC#N)c1nnon1, C8H13N7O4Si

33
C8H13N7O4Si
H -1.8563 4.1286 -0.5040
H -1.3913 3.6066 0.9961
N -1.2762 1.4167 -0.6039
N 1.3079 1.5540 -4.3806
H 2.2185 -2.7308 -0.3683
O -0.3253 1.2575 1.4583
N -2.1153 3.5673 0.2938
C -0.4733 -1.2194 -0.9997
H 2.3208 -3.3505 1.2819
N -0.4172 -2.3638 -2.7886
H 0.8129 -2.0838 3.5649
C 0.8369 1.3975 -3.3353
C -0.4903 0.7478 0.3726
C -2.4165 2.2254 -0.0705
C 1.6681 -2.8514 0.5628
H 3.3063 -0.5126 2.1814
N -1.7287 -1.4992 -1.1989
C 0.1945 -1.5220 2.8623
Si 1.1434 -1.2305 1.2976
C -0.8714 1.7469 -1.8546
H 2.2635 0.8836 1.8995
O -1.7351 -2.2158 -2.3448
O -1.4378 2.4461 -2.6354
N 0.3311 -1.7611 -1.9863
H 0.8234 -3.5166 0.3786
O 0.3836 1.1703 -2.1333
H -0.7022 -2.1123 2.6679
H -2.7729 1.6761 0.7945
H 3.0758 0.0884 0.5408
N 0.0204 -0.4926 0.0717
H -0.1017 -0.5869 3.3317
H -3.1726 2.2137 -0.8483
C 2.5769 -0.0772 1.4961

Rotational constants (GHz): 0.391, 0.296, 0.232

## C#Cc1coc(F)n1, C5H2FNO

10
C5H2FNO
C 1.3608 0.7905 -0.2190
H 0.3137 -1.9628 -0.8247
C -1.8379 -0.2065 0.6067
C 0.1315 0.1167 -0.0060
F -3.0477 -0.1570 1.0733
O -1.4934 -1.3732 0.0578
N -0.9682 0.7265 0.6215
C 2.4080 1.3575 -0.4047
H 3.3292 1.8608 -0.5621
C -0.1962 -1.1525 -0.3427

Rotational constants (GHz): 7.249, 1.332, 1.125

## CC[C@@H]1CC[C@H](CN)C1=O, C8H15NO

25
C8H15NO
H 1.3861 -1.5327 1.8851
C 1.1531 2.7629 -1.0805
H 0.4957 0.3796 -2.2360
H 0.4709 -1.8920 3.1763
C -1.5730 -0.1830 0.3319
H -2.6401 -0.3641 0.4476
O 1.5143 -1.6128 -0.6511
H -1.3676 -2.4658 1.9304
H 1.4507 2.7229 -2.1286
H 0.9079 1.4244 0.5962
C 0.2427 0.3904 -1.1740
H -0.0190 -3.2297 1.0901
C 0.4726 -1.0002 -0.5957
C -0.4447 -2.2664 1.3848
H -1.8406 0.2945 -1.7586
H 0.1598 3.2079 -1.0335
H -1.3111 -2.1189 -0.5729
H 2.1893 0.9655 -0.5074
H 1.8386 3.4315 -0.5618
C -0.7779 -1.4712 0.1336
C -1.2464 0.6507 -0.9151
N 0.4431 -1.4891 2.2504
C 1.1786 1.3734 -0.4618
H -1.2122 0.3145 1.2328
H -1.4708 1.7075 -0.7821

Rotational constants (GHz): 2.051, 0.934, 0.843

## CC(C)/C(CC(F)(F)F)=N\O, C6H10F3NO

21
C6H10F3NO
F 1.8195 2.0572 0.3890
C 0.4860 -0.2636 -0.6933
H -0.4870 -2.0149 -0.1221
H -2.2663 -0.4869 -0.9808
H 0.9919 1.3165 -2.0057
H -2.5995 -1.0682 0.6459
H -0.7122 1.3265 -1.5276
F -0.2735 2.2276 0.8573
N 1.5608 -0.8034 -1.1361
H -0.0430 0.0795 2.0468
H -2.0203 0.5750 0.4130
O 1.7201 -2.1143 -0.6694
C 0.3041 1.1494 -1.1800
C -0.5025 -0.9731 0.1998
F 0.5746 3.4258 -0.7156
H 0.9707 -1.3394 1.7497
H -0.7050 -1.5393 2.2722
C -0.0358 -0.9372 1.6580
C 0.6106 2.2121 -0.1520
H 2.5334 -2.3807 -1.1036
C -1.9267 -0.4486 0.0546

Rotational constants (GHz): 1.529, 0.797, 0.664